**Calculated reaction energies (isolated molecules, 298.15 K, ±0.6 kcal/mol)**

reaction                             reaction enthalpy (kcal/mol)  Gibbs energy of reaction (kcal/mol)
C=CC(COC)OC=N + C → C=CCOC=N + CCOC  4.2                           2.1